**Calculated electron affinities of radicals (gas phase, 298.15 K, machine-learned potential, ±0.5 kcal/mol)**

radical	anion	electron affinity (kcal/mol)
CC=CC[O]	CC=CC[O-]	44.0
O=C(O)[CH]OC(=O)CS	O=C(O)[CH-]OC(=O)CS	48.0
O=C(O)COC(=O)[CH]S	O=C(O)COC(=O)[CH-]S	53.1
[CH2]S(=O)C1=CC1CCO	[CH2-]S(=O)C1=CC1CCO	54.0
NCC=CC(=O)CC[O]	NCC=CC(=O)CC[O-]	54.2
NCC=CC(=O)[CH]CO	NCC=CC(=O)[CH-]CO	55.1
CC(CO)C[S]	CC(CO)C[S-]	56.5
CS(=O)C1=CC1CC[O]	CS(=O)C1=CC1CC[O-]	58.3
O=C(O)COC(=O)C[S]	O=C(O)COC(=O)C[S-]	74.0
O=CNC(=O)[N]F	O=CNC(=O)[N-]F	81.5
[O]C(=O)COC(=O)CS	O=C([O-])COC(=O)CS	93.4
O=C[N]C(=O)NF	O=C[N-]C(=O)NF	98.5